# Electron affinities of radicals (computed, isolated molecules, 298.15 K, from a machine-learned potential, ±2 kJ/mol)

radical                       anion                          electron affinity (kJ/mol)
C=C[C](O)C(=O)OC[N+](=O)[O-]  C=C[C-](O)C(=O)OC[N+](=O)[O-]  193.0
C=CC([O])C(=O)OC[N+](=O)[O-]  C=CC([O-])C(=O)OC[N+](=O)[O-]  278.6
C=CCOC(=O)[C](O)Br            C=CCOC(=O)[C-](O)Br            164.9
C=CCOC(=O)[C](O)C#N           C=CCOC(=O)[C-](O)C#N           221.1
C=CCOC(=O)C([O])C#N           C=CCOC(=O)C([O-])C#N           319.8
C=CCOC(=O)[C](O)C(C)=O        C=CCOC(=O)[C-](O)C(C)=O        219.8
[CH2]C(=O)C(O)C(=O)OCC=C      C=CCOC(=O)C(O)C([CH2-])=O      247.7
C=CCOC(=O)[C](O)C(C)C         C=CCOC(=O)[C-](O)C(C)C         120.2
C=CCOC(=O)C([O])C(C)C         C=CCOC(=O)C([O-])C(C)C         236.9
C=CCOC(=O)[C](O)C(N)=O        C=CCOC(=O)[C-](O)C(N)=O        197.4
C=CCOC(=O)C([O])C(N)=O        C=CCOC(=O)C([O-])C(N)=O        294.5
C=CCOC(=O)C(O)C([NH])=O       C=CCOC(=O)C(O)C([NH-])=O       344.0